# Conformers, computed (isolated molecules, atoms numbered as in the SMILES, hydrogens last, ±0.1 kcal/mol)

## CC(C)(C)C[C@@H](O)CC=O

{"conformer": "1", "shape": "C1-C2-C5-C6 176°; C2-C5-C6-O7 72°; C5-C6-O7-H23 -176°; C5-C6-C8-C9 -179°; C6-C8-C9-O10 4°; hydrogen bond O7-H···O10 2.11 Å", "energy_above_the_lowest_kcal_per_mol": 0.00}
{"conformer": "2", "shape": "C1-C2-C5-C6 -68°; C2-C5-C6-O7 143°; C5-C6-O7-H23 -175°; C5-C6-C8-C9 179°; C6-C8-C9-O10 5°; hydrogen bond O7-H···O10 2.13 Å", "energy_above_the_lowest_kcal_per_mol": 1.05}
{"conformer": "3", "shape": "C1-C2-C5-C6 166°; C2-C5-C6-O7 58°; C5-C6-O7-H23 64°; C5-C6-C8-C9 -70°; C6-C8-C9-O10 -9°; hydrogen bond O7-H···O10 2.10 Å", "energy_above_the_lowest_kcal_per_mol": 1.14}
{"conformer": "4", "shape": "C1-C2-C5-C6 -43°; C2-C5-C6-O7 174°; C5-C6-O7-H23 64°; C5-C6-C8-C9 -60°; C6-C8-C9-O10 -15°; hydrogen bond O7-H···O10 2.19 Å", "energy_above_the_lowest_kcal_per_mol": 2.60}

## C=Cc1nccc(C(=O)OC)n1

{"conformer": "1", "shape": "C1-C2-C3-N4 180°; C6-C7-C8-O9 0°; C7-C8-O10-C11 180°", "energy_above_the_lowest_kcal_per_mol": 0.00}
{"conformer": "2", "shape": "C1-C2-C3-N4 0°; C6-C7-C8-O9 1°; C7-C8-O10-C11 180°", "energy_above_the_lowest_kcal_per_mol": 0.12}
{"conformer": "3", "shape": "C1-C2-C3-N4 180°; C6-C7-C8-O9 180°; C7-C8-O10-C11 180°", "energy_above_the_lowest_kcal_per_mol": 1.11}
{"conformer": "4", "shape": "C1-C2-C3-N4 0°; C6-C7-C8-O9 180°; C7-C8-O10-C11 180°", "energy_above_the_lowest_kcal_per_mol": 1.32}

## CC(C)[C@@](N)(O)CO

{"conformer": "1", "shape": "C1-C2-C4-N5 64°; C2-C4-N5-H16 -47°; C2-C4-O6-H18 160°; C2-C4-C7-O8 -171°; C4-C7-O8-H21 -53°; hydrogen bond O6-H···O8 2.16 Å; hydrogen bond O8-H···N5 2.28 Å", "energy_above_the_lowest_kcal_per_mol": 0.00}
{"conformer": "2", "shape": "C1-C2-C4-N5 66°; C2-C4-N5-H16 -172°; C2-C4-O6-H18 166°; C2-C4-C7-O8 -171°; C4-C7-O8-H21 175°; hydrogen bond O6-H···O8 2.16 Å", "energy_above_the_lowest_kcal_per_mol": 0.65}
{"conformer": "3", "shape": "C1-C2-C4-N5 62°; C2-C4-N5-H16 -162°; C2-C4-O6-H18 -87°; C2-C4-C7-O8 180°; C4-C7-O8-H21 56°", "energy_above_the_lowest_kcal_per_mol": 1.01}
{"conformer": "4", "shape": "C1-C2-C4-N5 167°; C2-C4-N5-H16 47°; C2-C4-O6-H18 -58°; C2-C4-C7-O8 57°; C4-C7-O8-H21 47°", "energy_above_the_lowest_kcal_per_mol": 1.25}
{"conformer": "5", "shape": "C1-C2-C4-N5 65°; C2-C4-N5-H16 65°; C2-C4-O6-H18 165°; C2-C4-C7-O8 -170°; C4-C7-O8-H21 -106°; hydrogen bond O6-H···O8 2.20 Å", "energy_above_the_lowest_kcal_per_mol": 1.42}

## CP(C)[SiH2]OCCc1ccccc1

{"conformer": "1", "shape": "C1-P2-Si4-O5 75°; P2-Si4-O5-C6 52°; Si4-O5-C6-C7 -146°; O5-C6-C7-C8 63°; C6-C7-C8-C9 83°", "energy_above_the_lowest_kcal_per_mol": 0.00}
{"conformer": "2", "shape": "C1-P2-Si4-O5 58°; P2-Si4-O5-C6 -143°; Si4-O5-C6-C7 154°; O5-C6-C7-C8 -60°; C6-C7-C8-C9 111°", "energy_above_the_lowest_kcal_per_mol": 0.76}
{"conformer": "3", "shape": "C1-P2-Si4-O5 50°; P2-Si4-O5-C6 -103°; Si4-O5-C6-C7 -102°; O5-C6-C7-C8 63°; C6-C7-C8-C9 -92°", "energy_above_the_lowest_kcal_per_mol": 1.39}
{"conformer": "4", "shape": "C1-P2-Si4-O5 -173°; P2-Si4-O5-C6 176°; Si4-O5-C6-C7 -114°; O5-C6-C7-C8 62°; C6-C7-C8-C9 -95°", "energy_above_the_lowest_kcal_per_mol": 1.50}

## CP(C)[C@@]12C[C@@H](N)[C@@H]1CCCS2

{"conformer": "1", "shape": "C1-P2-C4-C5 72°; C5-C6-N7-H22 -78°; P2 on C4 axial; C5 on C4 axial; C6 on C8 axial", "energy_above_the_lowest_kcal_per_mol": 0.00}
{"conformer": "2", "shape": "C1-P2-C4-C5 -50°; C5-C6-N7-H22 173°; P2 on C4 axial; C5 on C4 axial; C6 on C8 axial", "energy_above_the_lowest_kcal_per_mol": 1.56}
{"conformer": "3", "shape": "C1-P2-C4-C5 -172°; C5-C6-N7-H22 -78°; P2 on C4 axial; C5 on C4 axial; C6 on C8 axial", "energy_above_the_lowest_kcal_per_mol": 1.64}
{"conformer": "4", "shape": "C1-P2-C4-C5 -50°; C5-C6-N7-H22 -76°", "energy_above_the_lowest_kcal_per_mol": 2.94}
{"conformer": "5", "shape": "C1-P2-C4-C5 76°; C5-C6-N7-H22 55°", "energy_above_the_lowest_kcal_per_mol": 3.98}

## CP(C)[C@@]12C[C@H](N)[C@@H]1CCCS2

{"conformer": "1", "shape": "C1-P2-C4-C5 71°; C5-C6-N7-H22 83°; P2 on C4 axial; C5 on C4 axial; C6 on C8 axial", "energy_above_the_lowest_kcal_per_mol": 0.00}
{"conformer": "2", "shape": "C1-P2-C4-C5 71°; C5-C6-N7-H22 -51°; P2 on C4 axial; C5 on C4 axial; C6 on C8 axial", "energy_above_the_lowest_kcal_per_mol": 0.59}
{"conformer": "3", "shape": "C1-P2-C4-C5 -50°; C5-C6-N7-H22 77°", "energy_above_the_lowest_kcal_per_mol": 1.25}
{"conformer": "4", "shape": "C1-P2-C4-C5 78°; C5-C6-N7-H22 59°", "energy_above_the_lowest_kcal_per_mol": 1.73}
{"conformer": "5", "shape": "C1-P2-C4-C5 -175°; C5-C6-N7-H22 64°", "energy_above_the_lowest_kcal_per_mol": 2.57}